Computed positions (Å), relaxed molecules. Atoms in no particular order

atom	x (Å)	y (Å)	z (Å)
H1	2.332	0.416	-2.277
O2	-1.666	-3.402	-0.443
C3	1.568	0.173	-0.288
H4	0.433	2.027	1.751
H5	-0.601	2.881	0.585
H6	-0.281	-0.016	-1.383
H7	0.266	1.634	-1.119
C8	-1.577	-0.126	0.923
H9	-2.252	0.271	1.672
C10	0.163	0.649	-0.650
C11	-0.536	2.022	1.253
H12	-1.320	2.097	2.002
O13	1.961	0.210	0.852
C14	2.410	-0.284	-1.444
H15	-2.742	-1.875	1.028
N16	-1.113	-2.342	-0.164
H17	2.029	-1.248	-1.782
H18	3.444	-0.385	-1.132
O19	0.051	-2.079	-0.486
N20	-0.705	0.797	0.490
C21	-1.862	-1.421	0.613

Bonds of each atom but hydrogen, with their lengths:
O2: N16 1.228
C3: C10 1.527, O13 1.206, C14 1.501
C8: H9 1.084, N20 1.342, C21 1.362
C10: C3 1.527, H6 1.085, H7 1.096, N20 1.440
C11: H4 1.089, H5 1.090, H12 1.087, N20 1.453
O13: C3 1.206
C14: H1 1.091, C3 1.501, H17 1.090, H18 1.085
N16: O2 1.228, O19 1.236, C21 1.419
O19: N16 1.236
N20: C8 1.342, C10 1.440, C11 1.453
C21: C8 1.362, H15 1.074, N16 1.419

Double bonds: C3=O13, C8=C21, N16=O19

C8=C21 Z: N20 and N16 on the same side

SMILES: CC(=O)CN(C)/C=C\[N+](=O)[O-]

Atoms in the order of the SMILES: C14, C3, O13, C10, N20, C11, C8, C21, N16, O19, O2

atom	x (Å)	y (Å)	z (Å)
H1	-0.951	1.112	2.984
C2	-0.154	1.802	3.256
H3	1.332	-2.365	-1.857
C4	-0.349	-1.177	-1.232
H5	0.829	2.041	0.666
H6	-0.401	2.776	2.833
C7	-0.703	-0.654	-2.605
C8	1.205	1.149	1.170
H9	-1.783	1.036	-3.549
H10	0.200	-0.407	-3.169
H11	-0.072	1.879	4.335
H12	-1.222	-1.428	-3.181
C13	0.421	-2.478	-1.272
H14	0.682	-2.788	-0.262
H15	-0.189	-3.259	-1.723
H16	2.239	0.996	0.869
O17	-2.098	1.002	-1.568
H18	-1.245	-1.278	-0.624
O19	2.121	1.090	3.356
C20	0.381	-0.023	0.697
C21	-1.595	0.559	-2.572
O22	0.471	-0.147	-0.635
O23	-0.264	-0.752	1.405
C24	1.145	1.319	2.679

Bonds of each atom but hydrogen, with their lengths:
C2: H1 1.089, H6 1.090, H11 1.085, C24 1.501
C4: C7 1.511, C13 1.512, H18 1.088, O22 1.446
C7: C4 1.511, H10 1.093, H12 1.096, C21 1.506
C8: H5 1.091, H16 1.088, C20 1.509, C24 1.520
C13: H3 1.089, C4 1.512, H14 1.088, H15 1.089
O17: C21 1.207
O19: C24 1.210
C20: C8 1.509, O22 1.341, O23 1.204
C21: C7 1.506, H9 1.103, O17 1.207
O22: C4 1.446, C20 1.341
O23: C20 1.204
C24: C2 1.501, C8 1.520, O19 1.210

Double bonds: O17=C21, O19=C24, C20=O23

C4 [C@H]: H18, C13, C7 anticlockwise seen from O22

SMILES: CC(=O)CC(=O)O[C@H](C)CC=O

Atoms in the order of the SMILES: C2, C24, O19, C8, C20, O23, O22, C4, C13, C7, C21, O17

atom	x (Å)	y (Å)	z (Å)
H1	-1.065	-1.111	4.385
O2	1.909	4.589	0.956
H3	-0.329	-1.483	0.853
C4	-2.141	-2.254	0.108
C5	1.891	0.571	0.177
C6	-0.881	-1.831	-0.011
C7	1.916	1.924	0.488
H8	-3.266	-3.330	1.548
H9	0.237	0.698	-2.775
H10	1.809	-1.920	-0.599
C11	1.295	0.119	-0.998
H12	2.346	-0.138	0.855
H13	1.648	-1.537	-2.325
C14	0.721	2.399	-1.570
C15	1.239	-1.350	-1.334
H16	2.378	2.293	1.391
H17	-2.653	-2.590	-0.787
H18	0.274	3.128	-2.227
N19	1.345	4.246	-0.072
O20	-0.758	-2.162	-2.358
C21	-2.924	-2.304	1.385
C22	1.327	2.814	-0.394
H23	-3.832	-1.708	1.261
C24	-0.203	-1.829	-1.331
C25	-2.197	-1.840	2.562
C26	-1.588	-1.452	3.526
O27	0.793	5.008	-0.853
C28	0.709	1.044	-1.865

Bonds of each atom but hydrogen, with their lengths:
O2: N19 1.222
C4: C6 1.334, H17 1.084, C21 1.499
C5: C7 1.389, C11 1.393, H12 1.081
C6: H3 1.083, C4 1.334, C24 1.484
C7: C5 1.389, H16 1.079, C22 1.385
C11: C5 1.393, C15 1.508, C28 1.397
C14: H18 1.078, C22 1.387, C28 1.387
C15: H10 1.091, C11 1.508, H13 1.088, C24 1.519
N19: O2 1.222, C22 1.468, O27 1.223
O20: C24 1.214
C21: C4 1.499, H8 1.094, H23 1.093, C25 1.459
C22: C7 1.385, C14 1.387, N19 1.468
C24: C6 1.484, C15 1.519, O20 1.214
C25: C21 1.459, C26 1.204
C26: H1 1.062, C25 1.204
O27: N19 1.223
C28: H9 1.082, C11 1.397, C14 1.387

Double bonds: C4=C6, N19=O27, O20=C24
Triple bond: C25#C26
Aromatic bonds: C5:C7, C5:C11, C7:C22, C11:C28, C14:C22, C14:C28

C4=C6 E: C21 and C24 on opposite sides

SMILES: C#CC/C=C/C(=O)Cc1ccc([N+](=O)[O-])cc1

Atoms in the order of the SMILES: C26, C25, C21, C4, C6, C24, O20, C15, C11, C28, C14, C22, N19, O27, O2, C7, C5

atom	x (Å)	y (Å)	z (Å)
O1	2.718	-1.942	0.923
C2	0.954	0.757	-0.566
C3	1.213	0.222	0.793
S4	1.298	-1.551	1.088
H5	1.775	-0.803	3.294
C6	-0.428	0.231	-0.794
C7	-0.077	0.906	0.500
H8	-2.734	0.953	-3.287
H9	-1.591	-0.418	-3.256
H10	-0.593	-0.840	-0.811
H11	-2.868	-0.332	-2.057
O12	-1.196	2.253	-1.752
H13	1.045	-2.429	3.261
C14	0.996	-1.423	2.854
C15	-1.269	1.044	-1.739
C16	-2.180	0.272	-2.649
H17	-0.490	1.814	0.898
H18	1.466	1.526	-1.112
H19	0.010	-0.992	3.017
H20	1.947	0.753	1.394

Bonds of each atom but hydrogen, with their lengths:
O1: S4 1.482
C2: C3 1.483, C6 1.496, C7 1.490, H18 1.073
C3: C2 1.483, S4 1.799, C7 1.489, H20 1.087
S4: O1 1.482, C3 1.799, C14 1.796
C6: C2 1.496, C7 1.501, H10 1.084, C15 1.504
C7: C2 1.490, C3 1.489, C6 1.501, H17 1.074
O12: C15 1.211
C14: S4 1.796, H5 1.089, H13 1.086, H19 1.088
C15: C6 1.504, O12 1.211, C16 1.501
C16: H8 1.085, H9 1.092, H11 1.090, C15 1.501

Double bonds: O1=S4, O12=C15

SMILES: CC(=O)[C@H]1[C@H]2[C@@H]1[C@H]2[S@](C)=O

Atoms in the order of the SMILES: C16, C15, O12, C6, C2, C7, C3, S4, C14, O1

atom	x (Å)	y (Å)	z (Å)
C1	2.178	-0.693	1.848
H2	1.677	-1.872	0.098
C3	-0.028	-0.119	-1.330
C4	-1.560	1.815	-0.680
C5	1.266	-1.049	0.691
H6	-1.539	2.279	-1.668
C7	1.033	0.099	-0.264
C8	-1.368	0.335	-0.801
H9	-3.260	-0.221	-0.057
O10	1.630	1.149	-0.173
H11	1.753	0.120	2.435
H12	0.289	-1.395	1.035
C13	-2.307	-0.546	-0.451
H14	-0.073	-1.173	-1.601
H15	-0.753	2.268	-0.104
H16	-2.511	2.050	-0.206
H17	0.251	0.472	-2.202
H18	3.148	-0.359	1.487
H19	2.324	-1.551	2.501
H20	-2.149	-1.611	-0.559

Bonds of each atom but hydrogen, with their lengths:
C1: C5 1.516, H11 1.089, H18 1.088, H19 1.088
C3: C7 1.520, C8 1.510, H14 1.089, H17 1.090
C4: H6 1.092, C8 1.497, H15 1.090, H16 1.088
C5: C1 1.516, H2 1.094, C7 1.511, H12 1.092
C7: C3 1.520, C5 1.511, O10 1.211
C8: C3 1.510, C4 1.497, C13 1.334
O10: C7 1.211
C13: C8 1.334, H9 1.081, H20 1.082

Double bonds: C7=O10, C8=C13

SMILES: C=C(C)CC(=O)CC

Atoms in the order of the SMILES: C13, C8, C4, C3, C7, O10, C5, C1

atom	x (Å)	y (Å)	z (Å)
H1	1.091	-1.399	-0.349
H2	-0.981	-2.273	0.119
H3	3.257	2.710	-0.799
F4	3.688	1.911	-2.599
H5	0.057	-1.186	-1.754
O6	2.920	0.229	0.361
C7	-0.151	0.330	-0.269
C8	-3.160	0.313	1.993
H9	4.688	1.649	-0.865
H10	1.455	0.847	-2.405
C11	2.805	0.637	-0.772
C12	1.826	0.053	-1.760
C13	-2.090	0.738	1.224
O14	0.093	1.521	-0.309
H15	2.379	-0.638	-2.399
C16	-3.432	-1.049	2.077
H17	-3.781	1.018	2.525
C18	0.697	-0.657	-1.045
C19	-1.585	-1.544	0.638
C20	-2.655	-1.984	1.408
C21	3.670	1.794	-1.222
H22	-1.850	1.788	1.142
Cl23	-4.766	-1.588	3.034
H24	-2.886	-3.035	1.491
C25	-1.293	-0.184	0.540

Bonds of each atom but hydrogen, with their lengths:
F4: C21 1.382
O6: C11 1.210
C7: O14 1.216, C18 1.515, C25 1.491
C8: C13 1.385, C16 1.391, H17 1.080
C11: O6 1.210, C12 1.509, C21 1.513
C12: H10 1.088, C11 1.509, H15 1.092, C18 1.513
C13: C8 1.385, H22 1.080, C25 1.398
O14: C7 1.216
C16: C8 1.391, C20 1.388, Cl23 1.728
C18: H1 1.091, H5 1.092, C7 1.515, C12 1.513
C19: H2 1.080, C20 1.390, C25 1.394
C20: C16 1.388, C19 1.390, H24 1.079
C21: H3 1.090, F4 1.382, H9 1.088, C11 1.513
Cl23: C16 1.728
C25: C7 1.491, C13 1.398, C19 1.394

Double bonds: O6=C11, C7=O14
Aromatic bonds: C8:C13, C8:C16, C13:C25, C16:C20, C19:C20, C19:C25

SMILES: O=C(CF)CCC(=O)c1ccc(Cl)cc1

Atoms in the order of the SMILES: O6, C11, C21, F4, C12, C18, C7, O14, C25, C19, C20, C16, Cl23, C8, C13

atom	x (Å)	y (Å)	z (Å)
Br1	-1.511	1.943	-1.822
N2	-1.310	-0.640	1.855
H3	1.077	-2.206	0.266
C4	0.321	1.919	-1.177
H5	0.944	1.701	-2.034
H6	0.511	2.889	-0.739
C7	0.704	-0.311	-0.590
O8	0.877	-0.606	-1.738
N9	-1.746	0.082	2.618
C10	0.645	-1.260	0.581
C11	-0.776	-1.472	1.013
H12	1.234	-0.854	1.402
H13	-1.453	-2.152	0.528
O14	0.481	0.966	-0.164

Bonds of each atom but hydrogen, with their lengths:
Br1: C4 1.942
N2: N9 1.137, C11 1.299
C4: Br1 1.942, H5 1.082, H6 1.081, O14 1.400
C7: O8 1.198, C10 1.508, O14 1.365
O8: C7 1.198
N9: N2 1.137
C10: H3 1.087, C7 1.508, C11 1.500, H12 1.089
C11: N2 1.299, C10 1.500, H13 1.075
O14: C4 1.400, C7 1.365

Double bonds: N2=N9, N2=C11, C7=O8

SMILES: [N-]=[N+]=CCC(=O)OCBr

Atoms in the order of the SMILES: N9, N2, C11, C10, C7, O8, O14, C4, Br1

atom	x (Å)	y (Å)	z (Å)
H1	1.773	1.721	2.984
C2	1.596	-1.153	-1.857
C3	-2.079	1.800	3.778
C4	-0.441	-2.593	-0.931
C5	-1.567	-3.348	-0.388
H6	-2.215	-2.696	0.196
C7	0.768	0.600	-2.814
H8	0.809	-1.352	-3.965
C9	-0.243	1.448	2.332
H10	-2.511	0.814	3.603
C11	0.860	0.767	-0.164
C12	-1.075	1.110	1.269
H13	-2.567	2.529	3.128
C14	1.140	1.450	2.151
H15	2.547	-1.622	-1.610
H16	-2.230	2.082	4.815
C17	0.494	-1.961	-1.359
H18	-1.218	-4.148	0.262
O19	-0.681	1.791	3.575
H20	-2.149	1.105	1.381
C21	1.479	0.367	-1.464
H22	-2.160	-3.793	-1.186
H23	-0.310	0.485	-2.718
C24	1.674	1.116	0.920
H25	-1.179	0.498	-0.771
H26	2.372	-0.519	-3.801
H27	2.486	0.784	-1.523
C28	-0.516	0.770	0.037
H29	0.984	1.528	-3.339
C30	1.407	-0.704	-3.332
H31	2.750	1.125	0.791

Bonds of each atom but hydrogen, with their lengths:
C2: H15 1.089, C17 1.454, C21 1.574, C30 1.553
C3: H10 1.091, H13 1.092, H16 1.085, O19 1.413
C4: C5 1.460, C17 1.207
C5: C4 1.460, H6 1.089, H18 1.088, H22 1.089
C7: C21 1.543, H23 1.088, H29 1.088, C30 1.542
C9: C12 1.392, C14 1.395, O19 1.362
C11: C21 1.494, C24 1.400, C28 1.391
C12: C9 1.392, H20 1.080, C28 1.395
C14: H1 1.081, C9 1.395, C24 1.383
C17: C2 1.454, C4 1.207
O19: C3 1.413, C9 1.362
C21: C2 1.574, C7 1.543, C11 1.494, H27 1.092
C24: C11 1.400, C14 1.383, H31 1.084
C28: C11 1.391, C12 1.395, H25 1.080
C30: C2 1.553, C7 1.542, H8 1.085, H26 1.089

Triple bond: C4#C17
Aromatic bonds: C9:C12, C9:C14, C11:C24, C11:C28, C12:C28, C14:C24

SMILES: CC#C[C@H]1CC[C@H]1c1ccc(OC)cc1

Atoms in the order of the SMILES: C5, C4, C17, C2, C30, C7, C21, C11, C24, C14, C9, O19, C3, C12, C28